## Isomers (calculated, isolated molecules, 298.15 K)

### C7H9FO (±0.008 eV)

isomer,relative enthalpy (eV)
C#CC[C@@H](O)/C=C/CF,0.000
C#CC[C@@H](O)/C=C\CF,0.068

### C10H11N5O5S (±0.013 eV)

isomer,relative enthalpy (eV)
CCNS(=O)(=O)c1nonc1/C(O)=N\c1cccnc1O,0.073
CCNS(=O)(=O)c1nonc1/C(O)=N/c1cccnc1O,0.000

### C15H14O3 (±0.012 eV)

isomer,relative enthalpy (eV)
O=C(/C=C/Cc1ccccc1)OCc1ccco1,0.000
O=C(/C=C\Cc1ccccc1)OCc1ccco1,0.070

### C10H16Si (±0.02 eV)

isomer,relative enthalpy (eV)
Cc1ccc([Si](C)(C)C)cc1,0.024
CCC[SiH2]c1ccc(C)cc1,1.042
C[Si](C)(C)Cc1ccccc1,0.000
CC(C)c1cccc(C[SiH3])c1,1.217
CC(C)[C@@H]([SiH3])c1ccccc1,1.364
Cc1cccc([Si](C)(C)C)c1,0.030

### C5H10N2O3 (±0.02 eV)

isomer,relative enthalpy (eV)
CC(=O)COC(=O)C(N)N,0.458
COC(=O)CNC(=O)CN,0.000

### C11H11F3O2 (±0.011 eV)

isomer,relative enthalpy (eV)
Cc1ccc(/C=C/[C@@H](O)OC(F)(F)F)cc1,0.000
Cc1ccc(/C=C\[C@@H](O)OC(F)(F)F)cc1,0.078

### C5H6ClF3O3 (±0.02 eV)

isomer,relative enthalpy (eV)
O=C(O)C[C@@H](Cl)COC(F)(F)F,0.070
COC(=O)[C@@H](Cl)COC(F)(F)F,0.718
O=C(O)CC[C@@H](Cl)OC(F)(F)F,0.000
O=C(OCCCl)OCC(F)(F)F,0.516
O=C(O)[C@@H](CCl)COC(F)(F)F,0.117
CC(=O)O[C@@H](Cl)COC(F)(F)F,0.439
O=C(O)[C@@H](CCCl)OC(F)(F)F,0.199

### C14H22FN5O2S2 (±0.015 eV)

isomer,relative enthalpy (eV)
COC(=O)[C@@H]1CC[C@@H]2S[C@@H](CSc3nnn[nH]3)[C@H](CN)[C@@H]2C[C@@H]1F,0.312
COC(=O)[C@@H]1CC[C@@H]2S[C@H](CSc3nnn[nH]3)[C@@H](CN)[C@@H]2C[C@@H]1F,0.340
COC(=O)[C@@H]1CC[C@@H]2S[C@H](CSc3nnn[nH]3)[C@@H](CN)[C@H]2C[C@H]1F,0.000
COC(=O)[C@@H]1CC[C@@H]2S[C@H](CSc3nnn[nH]3)[C@H](CN)[C@@H]2C[C@@H]1F,0.399